Bond strengths (calculated, isolated molecules, 298.15 K, some bonds left out, machine-learned potential, ±2 kJ/mol)

ClCC1CCC(Oc2ccccc2)C1:

bond	radicals formed	bond dissociation enthalpy (kJ/mol)
C-Cl	chlorine atom, [Cl] + [CH2]C1CCC(Oc2ccccc2)C1	358
C-C	[CH2]Cl + [CH]1CCC(Oc2ccccc2)C1	361
C-O	ClCC1C[CH]CC1 + phenoxy radical, [O]c1ccccc1	278
C-O	[O]C1CCC(CCl)C1 + phenyl radical, [c]1ccccc1	426
C-H	Cl[CH]C1CCC(Oc2ccccc2)C1 + hydrogen atom, [H]	409
C-H	ClC[C]1CCC(Oc2ccccc2)C1 + hydrogen atom, [H]	392
C-H	ClCC1[CH]CC(Oc2ccccc2)C1 + hydrogen atom, [H]	408
C-H	ClCC1C[CH]C(Oc2ccccc2)C1 + hydrogen atom, [H]	410
C-H	ClCC1CC[C](Oc2ccccc2)C1 + hydrogen atom, [H]	400
C-H	ClCC1CCC(Oc2[c]cccc2)C1 + hydrogen atom, [H]	471
C-H	ClCC1CCC(Oc2c[c]ccc2)C1 + hydrogen atom, [H]	471
C-H	ClCC1CCC(Oc2cc[c]cc2)C1 + hydrogen atom, [H]	476
C-H	ClCC1[CH]C(Oc2ccccc2)CC1 + hydrogen atom, [H]	411

OC1OC1OC(F)(F)F:

bond	radicals formed	bond dissociation enthalpy (kJ/mol)
C-O	hydroxyl radical, [OH] + FC(F)(F)OC1[CH]O1	445
C-O	OC1[CH]O1 + [O]C(F)(F)F	437
C-F	OC1OC1O[C](F)F + fluorine atom, [F]	535
C-H	O[C]1OC1OC(F)(F)F + hydrogen atom, [H]	438
C-H	OC1O[C]1OC(F)(F)F + hydrogen atom, [H]	438

COC(=O)C1=NCCO1:

bond	radicals formed	bond dissociation enthalpy (kJ/mol)
C-O	methyl radical, [CH3] + [O]C(=O)C1=NCCO1	370
C-O	methoxy radical, C[O] + O=[C]C1=NCCO1	420
C-C	CO[C]=O + [C]1=NCCO1	429
C-H	COC(=O)C1=N[CH]CO1 + hydrogen atom, [H]	347
C-H	COC(=O)C1=NC[CH]O1 + hydrogen atom, [H]	399

N#CN1CCOC(Br)C1:

bond	radicals formed	bond dissociation enthalpy (kJ/mol)
C-N	[C]#N + BrC1C[N]CCO1	453
C-Br	N#CN1C[CH]OCC1 + bromine atom, [Br]	288
C-H	N#CN1[CH]COC(Br)C1 + hydrogen atom, [H]	398
C-H	N#CN1C[CH]OC(Br)C1 + hydrogen atom, [H]	416
C-H	N#CN1CCO[C](Br)C1 + hydrogen atom, [H]	407
C-H	N#CN1[CH]C(Br)OCC1 + hydrogen atom, [H]	378

OC1=NNCC1:

bond	radicals formed	bond dissociation enthalpy (kJ/mol)
C-O	hydroxyl radical, [OH] + [C]1=NNCC1	483
O-H	[O]C1=NNCC1 + hydrogen atom, [H]	307
N-H	OC1=N[N]CC1 + hydrogen atom, [H]	349
C-H	OC1=NN[CH]C1 + hydrogen atom, [H]	379
C-H	OC1=NNC[CH]1 + hydrogen atom, [H]	350

CCC(O)CBr:

bond	radicals formed	bond dissociation enthalpy (kJ/mol)
C-C	methyl radical, [CH3] + [CH2]C(O)CBr	379
C-C	ethyl radical, [CH2]C + O[CH]CBr	349
C-O	CC[CH]CBr + hydroxyl radical, [OH]	392
C-C	CC[CH]O + [CH2]Br	370
C-Br	[CH2]C(O)CC + bromine atom, [Br]	305
C-H	[CH2]CC(O)CBr + hydrogen atom, [H]	426
C-H	C[CH]C(O)CBr + hydrogen atom, [H]	418
C-H	CC[C](O)CBr + hydrogen atom, [H]	374
O-H	CCC([O])CBr + hydrogen atom, [H]	451
C-H	CCC(O)[CH]Br + hydrogen atom, [H]	421